Calculated positions (Å), relaxed positions (Å), forces (eV/Å, ±0.009) and work on the way back, half of force times distance (eV), distorted molecules. Atoms in the order of the SMILES, hydrogens last

C=C[C@@H](F)OC/C=C\OC(F)(F)F

Positions:
C1 -0.991 -3.305 0.948
C2 0.079 -2.714 1.467
C3 0.139 -1.109 0.989
F4 0.300 -0.577 2.173
O5 1.498 -0.966 0.448
C6 1.802 0.355 0.086
C7 1.047 0.438 -1.507
C8 0.052 1.392 -1.453
O9 -0.098 2.311 -0.424
C10 -1.212 2.921 -0.765
F11 -2.445 2.273 -0.782
F12 -1.283 3.844 0.311
F13 -1.457 3.720 -1.740
H14 -1.150 -4.269 1.363
H15 -1.951 -2.845 0.548
H16 0.917 -3.158 2.054
H17 -0.461 -0.663 0.628
H18 1.649 1.116 0.751
H19 2.931 0.199 -0.225
H20 1.342 -0.072 -2.104
H21 -0.577 1.416 -2.324

Relaxed positions:
C1 -1.000 -3.278 1.000
C2 0.083 -2.624 1.407
C3 0.309 -1.190 1.082
F4 0.272 -0.444 2.258
O5 1.552 -1.050 0.507
C6 1.786 0.258 -0.024
C7 1.041 0.452 -1.305
C8 0.106 1.371 -1.509
O9 -0.210 2.280 -0.511
C10 -1.354 2.971 -0.693
F11 -2.417 2.169 -0.762
F12 -1.501 3.788 0.326
F13 -1.334 3.687 -1.818
H14 -1.155 -4.319 1.241
H15 -1.761 -2.784 0.411
H16 0.855 -3.099 1.997
H17 -0.483 -0.782 0.448
H18 1.521 1.014 0.711
H19 2.859 0.302 -0.199
H20 1.261 -0.215 -2.126
H21 -0.428 1.496 -2.439

Forces:
C1 -1.623 -0.592 1.470
C2 -0.736 3.617 -3.340
C3 18.147 -13.931 9.621
F4 -0.442 2.627 3.831
O5 -2.281 -0.357 0.251
C6 2.833 -3.936 -7.055
C7 -6.657 14.643 18.232
C8 3.546 -4.135 -2.424
O9 -0.647 -1.757 -2.879
C10 -4.934 4.513 5.695
F11 2.062 -1.443 1.053
F12 -0.394 -1.157 -0.397
F13 2.463 0.686 -3.262
H14 -0.396 -1.195 -0.300
H15 1.921 -0.228 0.067
H16 -0.893 0.717 -0.731
H17 -14.209 9.189 -9.662
H18 -0.769 1.800 1.576
H19 -2.007 1.059 0.995
H20 5.693 -10.981 -12.809
H21 -0.677 0.860 0.065

Work:
C1 0.038
C2 0.261
C3 2.554
F4 0.344
O5 -0.039
C6 0.556
C7 1.964
C8 0.207
O9 0.189
C10 0.668
F11 0.114
F12 0.072
F13 0.267
H14 0.049
H15 0.171
H16 0.070
H17 0.479
H18 -0.074
H19 0.140
H20 0.695
H21 -0.020

Sum of the work: 8.706 eV. Energy above the relaxed shape: 8.213 eV

C#CC/C(CC#CC)=N/O

Positions:
C1 1.113 -0.960 -3.024
C2 1.357 -0.632 -1.902
C3 1.666 -0.277 -0.491
C4 0.850 -1.064 0.499
C5 -0.663 -0.983 0.409
C6 -1.108 0.393 0.372
C7 -1.507 1.551 0.376
C8 -1.918 3.005 0.376
N9 1.486 -1.721 1.317
O10 0.678 -2.419 2.234
H11 0.838 -1.245 -4.022
H12 2.728 -0.478 -0.275
H13 1.477 0.785 -0.368
H14 -1.092 -1.525 1.190
H15 -0.990 -1.458 -0.556
H16 -2.802 3.050 0.938
H17 -1.152 3.647 0.758
H18 -2.222 3.261 -0.651
H19 1.326 -2.880 2.791

Relaxed positions:
C1 1.083 -0.957 -3.014
C2 1.360 -0.644 -1.885
C3 1.670 -0.276 -0.503
C4 0.841 -1.055 0.484
C5 -0.660 -0.977 0.392
C6 -1.127 0.410 0.382
C7 -1.487 1.560 0.371
C8 -1.942 2.948 0.357
N9 1.501 -1.744 1.331
O10 0.666 -2.436 2.223
H11 0.851 -1.229 -4.014
H12 2.722 -0.460 -0.289
H13 1.473 0.789 -0.367
H14 -1.105 -1.526 1.216
H15 -0.963 -1.464 -0.539
H16 -2.820 3.070 0.989
H17 -1.164 3.612 0.727
H18 -2.202 3.258 -0.653
H19 1.304 -2.878 2.787

Forces:
C1 -0.477 -0.390 -1.396
C2 0.394 0.289 1.740
C3 0.441 -0.289 -0.701
C4 -2.171 1.771 -2.414
C5 0.706 0.009 -2.128
C6 -0.916 2.179 0.254
C7 0.706 -0.268 -0.004
C8 0.308 -2.214 -1.562
N9 1.960 -1.965 2.486
O10 0.225 -0.240 0.248
H11 0.194 0.137 0.404
H12 -0.398 0.139 -0.150
H13 -0.036 0.119 0.124
H14 -0.712 -0.733 1.252
H15 0.423 0.222 0.759
H16 -1.090 0.424 1.058
H17 0.316 0.285 0.120
H18 0.434 0.168 0.345
H19 -0.308 0.358 -0.432

Work:
C1 0.000
C2 0.014
C3 0.005
C4 0.036
C5 0.019
C6 0.028
C7 0.006
C8 0.074
N9 0.055
O10 -0.001
H11 0.004
H12 0.003
H13 0.000
H14 0.021
H15 0.011
H16 0.041
H17 -0.009
H18 0.004
H19 0.005

Sum of the work: 0.317 eV. Energy above the relaxed shape: 0.314 eV

OCCCSCBr

Positions:
O1 2.183 0.313 0.287
C2 1.146 0.893 1.221
C3 -0.256 0.266 1.072
C4 -0.896 0.690 -0.071
S5 -0.283 0.339 -1.871
C6 -0.190 -1.307 -1.749
Br7 -1.673 -2.433 -1.579
H8 1.834 0.417 -0.579
H9 1.054 1.881 1.064
H10 1.451 0.607 2.227
H11 -0.239 -0.877 0.999
H12 -0.817 0.406 1.968
H13 -2.041 0.243 -0.008
H14 -1.372 1.851 -0.181
H15 0.202 -1.640 -2.692
H16 0.313 -1.680 -0.733

Relaxed positions:
O1 2.029 0.236 0.390
C2 1.070 0.812 1.262
C3 -0.320 0.213 1.113
C4 -1.106 0.694 -0.099
S5 -0.348 0.422 -1.724
C6 -0.123 -1.343 -1.696
Br7 -1.783 -2.363 -1.556
H8 1.776 0.479 -0.506
H9 1.025 1.898 1.123
H10 1.440 0.626 2.269
H11 -0.242 -0.876 1.112
H12 -0.908 0.479 1.996
H13 -2.094 0.235 -0.124
H14 -1.243 1.776 -0.059
H15 0.332 -1.628 -2.637
H16 0.494 -1.661 -0.863

Forces:
O1 -1.144 0.627 2.678
C2 0.890 -5.272 -0.092
C3 3.860 -2.793 1.757
C4 -8.393 3.635 -5.372
S5 -1.049 3.408 2.206
C6 2.256 -3.269 2.402
Br7 -2.579 -0.935 0.019
H8 -0.477 0.233 -1.205
H9 0.022 3.525 -0.315
H10 0.612 0.507 -0.176
H11 0.612 1.233 0.360
H12 -0.584 0.590 0.574
H13 2.666 0.441 -0.716
H14 2.204 -2.583 0.559
H15 1.019 -0.374 0.089
H16 0.084 1.028 -2.769

Work:
O1 0.202
C2 0.178
C3 -0.013
C4 0.964
S5 0.338
C6 0.198
Br7 0.109
H8 -0.023
H9 0.020
H10 -0.002
H11 0.020
H12 0.056
H13 -0.031
H14 0.273
H15 0.066
H16 0.197

Sum of the work: 2.552 eV. Energy above the relaxed shape: 2.562 eV